# Conformers of S[C@H]1[C@H]2CCC[C@@H]12, computed (gas phase, atoms numbered as in the SMILES, hydrogens last, ±0.004 eV)

conformer  shape             ΔE (eV)
1          H8-S1-C2-C3 63°   0.000
2          H8-S1-C2-C3 -40°  0.105